# Dissociation curves, computed (gas phase, molecules kept rigid in the shapes that they have in contact, zero with the same shapes far apart, ±0.4 kJ/mol)

## C=CC(=C)C=C and fluoroform, FC(F)F, C···C

distance (Å): energy (kJ/mol)
3.10: -5.7
3.30: -10.6
3.50: -11.7
3.70: -11.1
3.90: -9.9
4.20: -7.8
4.50: -5.9
5.00: -3.7
5.50: -2.4
6.50: -1.1
7.50: -0.6
9.50: -0.2

## C#CCC(=N)Br and ethylene oxide, C1CO1, Br···C

3.36: -11.3
3.56: -24.4
3.76: -27.5
3.96: -25.8
4.16: -22.4
4.46: -16.8
4.76: -12.1
5.26: -6.9
5.76: -4.0
6.76: -1.4
7.76: -0.6
9.76: -0.2

## C=NCF and acetone, CC(C)=O, N···C

2.70: -8.6
2.90: -17.0
3.10: -18.9
3.30: -17.8
3.50: -15.6
3.80: -12.1
4.10: -9.1
4.60: -5.6
5.10: -3.5
6.10: -1.5
7.10: -0.8
9.10: -0.3

## CO[C@@H](O)CS and bromomethane, CBr, C···Br

3.42: -7.5
3.62: -15.4
3.82: -17.1
4.02: -16.1
4.22: -14.1
4.52: -10.9
4.82: -8.2
5.32: -5.1
5.82: -3.2
6.82: -1.5
7.82: -0.8
9.82: -0.3